## Geometry, computed (gas phase, Å, at the energy minimum)

### O=C(O)C/C=C/C=C\C=C\[SiH3], C8H12O2Si

Rotational constants (GHz): 2.166, 0.241, 0.224

23
O=C(O)C/C=C/C=C\C=C\[SiH3]
C 1.61 -1.40 -0.05
O -5.03 1.15 -0.42
H 2.23 -2.28 -0.05
C -2.89 0.46 -1.15
O -4.50 -1.01 -0.11
H -2.54 1.39 -0.71
C -4.20 0.08 -0.50
H 4.06 -1.07 0.93
H -5.84 0.82 -0.01
H 3.25 2.48 1.54
H 1.63 0.71 0.49
Si 4.24 1.40 1.63
H 4.64 1.21 3.04
H -3.13 0.69 -2.20
H 5.46 1.77 0.87
C -1.87 -0.62 -1.06
H -2.18 -1.61 -1.39
H 0.01 -2.47 -0.88
C 0.35 -1.50 -0.52
C 3.48 -0.15 0.95
C -0.63 -0.43 -0.60
H -0.35 0.56 -0.26
C 2.22 -0.19 0.47

### O=C(O)C/C=C/C=C/C=C/c1ccc(F)cc1, C14H13FO2

Rotational constants (GHz): 2.442, 0.089, 0.087

30
O=C(O)C/C=C/C=C/C=C/c1ccc(F)cc1
C -0.10 -0.52 0.46
H 0.79 -1.11 -1.34
H 5.17 -6.18 -0.01
C 3.77 -5.02 -0.41
H -2.21 5.05 -2.24
H -0.40 1.00 -1.04
C 1.10 -2.65 0.16
O 4.45 -4.34 -1.13
C -2.96 4.96 1.07
C -2.26 4.66 -1.23
C 2.30 -4.82 -0.13
C 0.59 -1.38 -0.31
C 1.80 -3.50 -0.61
C -1.82 2.91 0.40
H -1.29 2.82 -1.69
H -0.30 -0.78 1.50
C -2.43 3.71 1.37
C -0.60 0.75 -0.00
H -3.43 5.57 1.82
H 1.78 -5.64 -0.64
C -1.75 3.41 -0.91
H 0.89 -2.91 1.19
H 2.02 -3.23 -1.64
H -1.45 1.32 1.82
F -3.36 6.62 -0.54
H -2.50 3.34 2.38
C -2.86 5.41 -0.23
O 4.24 -6.10 0.24
C -1.28 1.61 0.78
H 2.13 -4.95 0.93

### O=C(O)C/C=C/C=C\C=C/c1ccc(F)cc1, C14H13FO2

Rotational constants (GHz): 1.682, 0.110, 0.106

30
O=C(O)C/C=C/C=C\C=C/c1ccc(F)cc1
C -4.39 2.35 -2.97
H -5.03 3.49 -4.30
C -0.25 -0.46 0.41
H 3.54 -0.27 3.29
C 2.65 -1.74 0.38
C -2.03 0.98 -0.58
H 0.22 1.60 0.87
C 3.50 -1.01 2.50
H 2.05 -1.57 -0.50
O -4.66 3.59 -3.41
C 1.88 0.45 1.34
H -3.82 0.18 -1.35
H 0.06 -1.48 0.62
C 2.66 -0.79 1.40
H -3.16 3.20 -1.46
H 2.36 1.33 1.74
H 3.41 -3.64 -0.32
H -2.03 -1.17 -0.43
C -1.45 -0.29 -0.19
H -1.46 1.89 -0.41
C -3.86 2.37 -1.56
H -4.72 2.61 -0.92
H 4.91 -2.34 3.45
C 3.41 -2.90 0.47
C -3.24 1.08 -1.16
F 4.95 -4.20 1.67
O -4.59 1.36 -3.63
C 4.21 -3.09 1.58
C 4.27 -2.16 2.61
C 0.62 0.60 0.86

### O=C(O)C/C=C/C=C/C=C\c1ccco1, C12H12O3

Rotational constants (GHz): 1.767, 0.154, 0.145

27
O=C(O)C/C=C/C=C/C=C\c1ccco1
C 3.14 4.37 -0.59
C -1.89 -3.22 2.03
C -0.44 -0.98 -0.74
C 0.64 0.67 -2.18
H 0.24 0.13 -3.03
H 0.71 0.62 -0.00
H -0.38 -1.04 1.43
C -0.78 -1.55 0.55
H -1.53 -2.59 2.85
H 3.72 5.26 -0.42
H 2.91 4.23 -2.83
C -1.54 -2.64 0.70
C 1.36 1.78 -2.46
H -0.82 -1.48 -1.62
C -3.37 -3.45 2.20
O 1.97 2.51 -0.22
H -1.41 -4.20 2.17
C 2.72 3.84 -1.84
O -4.20 -3.40 1.33
C 0.32 0.12 -0.88
C 2.01 2.70 -1.57
H -1.95 -3.13 -0.17
H -4.62 -3.91 3.51
C 2.66 3.53 0.35
H 1.49 2.05 -3.50
O -3.67 -3.75 3.48
H 2.72 3.52 1.43